Calculated bonds broken and formed (gas phase, 298.15 K, bond dissociation enthalpies in kJ/mol, ±2 kJ/mol):

COC(=O)CC=CCC#N + N (ammonia) -> N#CN + CC=CCC(=O)OC
Broken: C-C in COC(=O)CC=CCC#N 441, N-H in N (ammonia) 449
Formed: C-N in N#CN 489, C-H in CC=CCC(=O)OC 366
ΔH = 890 - 855 = 35 kJ/mol